Reaction enthalpies from bond strengths (calculated, isolated molecules, 298.15 K, bond dissociation enthalpies in kJ/mol, machine-learned potential, ±2 kJ/mol):

O=[N+]([O-])c1ccc(CP)cc1 + hydrogen chloride (Cl) -> O=[N+]([O-])c1ccc(CP)c(Cl)c1 + hydrogen ([H][H]): ΔH 64.5 kJ/mol
  broken: C-H in O=[N+]([O-])c1ccc(CP)cc1 474.6, Cl-H in hydrogen chloride (Cl) 431.1
  formed: C-Cl in O=[N+]([O-])c1ccc(CP)c(Cl)c1 405.8, H-H in hydrogen ([H][H]) 435.4